Computed geometry and vibrations of C=C(C)/C(C)=C/Br, C6H9Br (gas phase, Å, at the energy minimum)

16
C=C(C)/C(C)=C/Br C6H9Br
Br 2.2273 -0.3134 -2.6799
C 1.3302 -0.5530 -1.0413
H 1.7723 -1.3452 -0.4623
H -1.3824 1.0543 -1.6521
C 0.2764 -1.2549 1.5101
C 0.2729 0.1627 -0.6320
H -0.2747 -1.3652 2.4407
C -0.3213 -0.1514 0.6831
H 0.1863 1.3892 -2.3888
H -0.2888 2.2085 -0.8994
H -1.8405 1.3317 0.5823
H -1.8086 0.2944 2.1055
C -0.3336 1.2657 -1.4446
H 0.2456 -2.2083 0.9817
H 1.3188 -1.0477 1.7544
C -1.3799 0.5327 1.1425

Vibrational wavenumbers, cm⁻¹: 71, 151, 181, 192, 247, 250, 376, 389, 440, 505, 549, 719, 747, 784, 821, 916, 948, 1008, 1045, 1061, 1071, 1149, 1283, 1370, 1415, 1424, 1448, 1494, 1494, 1498, 1511, 1632, 1674, 3037, 3046, 3100, 3108, 3133, 3157, 3160, 3246, 3250
Zero-point energy: 3.602 eV
Entropy at 298.15 K (vibrations below 60 cm^-1 counted as 60): 381.1 J/(mol K)
Rotational constants (GHz): 4.194, 0.793, 0.672